Calculated enthalpies of isomers (gas phase, 298.15 K)

C2H7O4PSi (±0.008 eV)

| isomer | enthalpy above the lowest of these (eV) |
| --- | --- |
| O=P(O)(O)O/C=C\[SiH3] | 0.024 |
| O=P(O)(O)O/C=C/[SiH3] | 0.000 |

C9H11F (±0.02 eV)

| isomer | enthalpy above the lowest of these (eV) |
| --- | --- |
| Cc1ccc(CCF)cc1 | 0.109 |
| CCCc1ccccc1F | 0.094 |
| C[C@@H](F)Cc1ccccc1 | 0.000 |